# Calculated reaction thermochemistry (gas phase, 298.15 K, from a machine-learned potential, ±3 kJ/mol)

reaction: type, ΔH (kJ/mol), Gibbs energy of reaction (kJ/mol), log10 K
- CC#CC(=O)C(=O)CC + hydrogen cyanide (C#N) → CC#CC(=O)C(O)(C#N)CC: addition of hydrogen cyanide to the carbonyl group, -61, -12, 2.1
- CC#CC(=O)C(=O)CC + methane (C) → C#CC(=O)C(=O)CC + ethane (CC): exchange of groups with methane, 39, 40, -6.9
- CC#CC(=O)C(=O)CC + water (O) → CC#CC(=O)C(O)(O)CC: hydration of the carbonyl group, -37, 13, -2.3
- CC#CC(=O)C(=O)CC + methylamine (CN) → CC#CC(=O)C(CC)=NC + water (O): imine formation with methylamine, -14, -8, 1.4
- CC#CC(=O)C(=O)CC + water (O) → CC#CC(O)(O)C(=O)CC: hydration of the carbonyl group, -29, 19, -3.4
- CC#CC(=O)C(=O)CC + hydroxylamine (NO) → CC#CC(=NO)C(=O)CC + water (O): oxime formation, -67, -59, 10.4
- CC#CC(=O)C(=O)CC + chlorine (ClCl) → CCC(=O)C(=O)C#CCCl + hydrogen chloride (Cl): chlorination of a saturated carbon, -93, -89, 15.6
- CC#CC(=O)C(=O)CC + methanol (CO) → CC#CC(O)(OC)C(=O)CC: addition of methanol to the carbonyl group, -50, 5, -0.8
- NCC(=O)NCC1CO1 + methane (C) → ethylamine (CCN) + O=CNCC1CO1: exchange of groups with methane, 43, 35, -6.1
- NCC(=O)NCC1CO1 + methane (C) → methyloxirane (CC1CO1) + CNC(=O)CN: exchange of groups with methane, 19, 7, -1.3
- NCC(=O)NCC1CO1 + chlorine (ClCl) → NCC(=O)NCC1OC1Cl + hydrogen chloride (Cl): chlorination of a saturated carbon, -126, -124, 21.7
- NCC(=O)NCC1CO1 + chlorine (ClCl) → NCC(=O)NCC1(Cl)CO1 + hydrogen chloride (Cl): chlorination of a saturated carbon, -135, -131, 22.9
- NCC(=O)NCC1CO1 + water (O) → NCC(=O)NCC(O)CO: opening of the epoxide with water, -106, -58, 10.2
- NCC(=O)NCC1CO1 + water (O) → glycine (NCC(=O)O) + aminomethyloxirane (NCC1CO1): hydrolysis of the C(=O)-N bond, 32, 25, -4.4
- C1CCOCNC1 + chlorine (ClCl) → ClC1CCCNCO1 + hydrogen chloride (Cl): chlorination of a saturated carbon, -145, -143, 25.1
- C1CCOCNC1 + chlorine (ClCl) → ClC1CCCOCN1 + hydrogen chloride (Cl): chlorination of a saturated carbon, -135, -133, 23.3
- N#CCN=CCO + hydrogen ([H][H]) → N#CCNCCO: hydrogenation of the C=N bond, -96, -59, 10.3
- N#CCN=CCO + chlorine (ClCl) → N#CCN=CC(O)Cl + hydrogen chloride (Cl): chlorination of a saturated carbon, -133, -129, 22.7
- N#CCN=CCO + water (O) → NC(=O)CN=CCO: addition of water to the C≡N bond, -93, -46, 8.1
- N#CCN=CCO → N#CCN=CC=O + hydrogen ([H][H]): loss of hydrogen from the alcohol, 89, 52, -9.1
- N#CCN=CCO + methane (C) → hydrogen cyanide (C#N) + CCN=CCO: exchange of groups with methane, 18, 17, -3.0
- N#CCN=CCO + chlorine (ClCl) → N#CC(Cl)N=CCO + hydrogen chloride (Cl): chlorination of a saturated carbon, -104, -102, 17.8
- N#CCN=CCO + methane (C) → C=NCC#N + ethanol (CCO): exchange of groups with methane, 38, 30, -5.2
- C=CCC(N)COC + hydrogen chloride (Cl) → COCC(N)CCCCl: addition of hydrogen chloride to the C=C bond, -61, -16, 2.9
- C=CCC(N)COC + hydrogen ([H][H]) → CCCC(N)COC: hydrogenation of the C=C bond, -124, -89, 15.6
- C=CCC(N)COC + chlorine (ClCl) → C=CCC(N)(Cl)COC + hydrogen chloride (Cl): chlorination of a saturated carbon, -152, -148, 25.9
- C=CCC(N)COC + 1,3-butadiene (C=CC=C) → COCC(N)CC1CC=CCC1: Diels-Alder reaction with 1,3-butadiene, -164, -102, 17.8
- C=CCC(N)COC + hydrogen bromide (Br) → COCC(N)CC(C)Br: addition of hydrogen bromide to the C=C bond, -85, -39, 6.8
- C=CCC(N)COC + hydrogen bromide (Br) → COCC(N)CCCBr: addition of hydrogen bromide to the C=C bond, -72, -25, 4.3
- C=CCC(N)COC + methane (C) → 1-butene (C=CCC) + COCCN: exchange of groups with methane, 25, 16, -2.8
- C=CCC(N)COC + water (O) → COCC(N)CC(C)O: addition of water to the C=C bond, -54, -4, 0.6
- Sc1ncsn1 + nitric acid (O[N+](=O)[O-]) → O=[N+]([O-])c1nc(S)ns1 + water (O): nitration of the aromatic ring with nitric acid, -84, -79, 13.9
- Sc1ncsn1 + chlorine (ClCl) → Sc1nsc(Cl)n1 + hydrogen chloride (Cl): chlorination of the aromatic ring, -110, -108, 18.9
- CCC(=O)N(C)CF + methane (C) → propane (CCC) + CN(C=O)CF: exchange of groups with methane, 29, 22, -3.9
- CCC(=O)N(C)CF + water (O) → propionic acid (CCC(=O)O) + CNCF: hydrolysis of the C(=O)-N bond, 8, 2, -0.4
- CCC(=O)N(C)CF + chlorine (ClCl) → CC(Cl)C(=O)N(C)CF + hydrogen chloride (Cl): chlorination of a saturated carbon, -116, -113, 19.8
- CCC(=O)N(C)CF + chlorine (ClCl) → CN(CF)C(=O)CCCl + hydrogen chloride (Cl): chlorination of a saturated carbon, -117, -116, 20.4
- CCC(=O)N(C)CF + methane (C) → ethane (CC) + CC(=O)N(C)CF: exchange of groups with methane, 11, 7, -1.3
- CC(CC=O)C(F)F + water (O) → CC(CC(O)O)C(F)F: hydration of the carbonyl group, -27, 21, -3.7
- CC(CC=O)C(F)F + chlorine (ClCl) → O=CCC(CCl)C(F)F + hydrogen chloride (Cl): chlorination of a saturated carbon, -116, -113, 19.8
- CC(CC=O)C(F)F + methane (C) → ethane (CC) + O=CCCC(F)F: exchange of groups with methane, 17, 12, -2.2
- CC(CC=O)C(F)F + hydrogen peroxide (OO) → CC(CC(=O)O)C(F)F + water (O): oxidation of the C(=O)-H group with hydrogen peroxide, -370, -364, 63.8
- CC(CC=O)C(F)F + hydrogen ([H][H]) → CC(CCO)C(F)F: hydrogenation of the C=O bond, -68, -32, 5.6
- CC(CC=O)C(F)F + chlorine (ClCl) → CC(Cl)(CC=O)C(F)F + hydrogen chloride (Cl): chlorination of a saturated carbon, -115, -110, 19.3
- CC(CC=O)C(F)F + hydrogen cyanide (C#N) → CC(CC(O)C#N)C(F)F: addition of hydrogen cyanide to the carbonyl group, -49, -3, 0.6
- CC(CC=O)C(F)F + methanol (CO) → COC(O)CC(C)C(F)F: addition of methanol to the carbonyl group, -47, 6, -1.1